Computed enthalpies of isomers (isolated molecules, 298.15 K)

C5H11NO2 (±0.008 eV):

isomer,relative enthalpy (eV)
COC/N=C(\C)OC,0.000
COC/N=C(/C)OC,0.172

C5H9FN2O2 (±0.009 eV):

isomer,relative enthalpy (eV)
COC(=O)N1C[C@@H](F)[C@@H]1N,0.000
COC(=O)N1C[C@@H](F)[C@H]1N,0.024

C6H8BrF3O3 (±0.02 eV):

isomer,relative enthalpy (eV)
O=C(O)CCC[C@@H](Br)OC(F)(F)F,0.000
C[C@@H](COC(F)(F)F)OC(=O)CBr,0.435
COC(=O)[C@@H](Br)CCOC(F)(F)F,0.491

C8H9ClO2 (±0.009 eV):

isomer,relative enthalpy (eV)
C#CCCC(=O)/C=C(\O)CCl,0.000
C#CCCC(=O)/C=C(/O)CCl,0.329

C9H15NO2 (±0.01 eV):

isomer,relative enthalpy (eV)
CN(C)[C@@H]1C[C@@H](C=O)CCC1=O,0.000
CN(C)[C@@H]1C[C@H](C=O)CCC1=O,0.066

C6H11NO2 (±0.008 eV):

isomer,relative enthalpy (eV)
C=CCC/C(CO)=N\O,0.000
C=CCC/C(CO)=N/O,0.063

C7H11NO2 (±0.009 eV):

isomer,relative enthalpy (eV)
C=CCO/C=C\NC(C)=O,0.000
C=CCO/C=C/NC(C)=O,0.136

C5H8FNO2 (±0.008 eV):

isomer,relative enthalpy (eV)
N[C@@H]1C(=O)OC[C@H]1CF,0.000
N[C@@H]1C(=O)OC[C@@H]1CF,0.015